Calculated electron affinities of radicals (isolated molecules, 298.15 K, ±1.9 kJ/mol)

{"radical": "[O]CC=CC1CC1", "anion": "[O-]CC=CC1CC1", "electron_affinity_kj_per_mol": 189.9}
{"radical": "CS(=O)(=O)N[CH]C#N", "anion": "CS(=O)(=O)N[CH-]C#N", "electron_affinity_kj_per_mol": 205.9}
{"radical": "[CH2]S(=O)(=O)NCC#N", "anion": "[CH2-]S(=O)(=O)NCC#N", "electron_affinity_kj_per_mol": 258.2}
{"radical": "CS(=O)(=O)[N]CC#N", "anion": "CS(=O)(=O)[N-]CC#N", "electron_affinity_kj_per_mol": 346.0}